**Computed electron affinities of radicals (gas phase, 298.15 K, machine-learned potential, ±0.5 kcal/mol)**

{"radical": "CCN(C)C(=O)[CH]N", "anion": "CCN(C)C(=O)[CH-]N", "electron_affinity_kcal_per_mol": 20.1}
{"radical": "CCN(C)C(=O)C[NH]", "anion": "CCN(C)C(=O)C[NH-]", "electron_affinity_kcal_per_mol": 26.5}
{"radical": "CCN(C)C(=O)[CH]N(C)C", "anion": "CCN(C)C(=O)[CH-]N(C)C", "electron_affinity_kcal_per_mol": 23.8}
{"radical": "CCN(C)C(=O)[CH]NC(C)=O", "anion": "CCN(C)C(=O)[CH-]NC(C)=O", "electron_affinity_kcal_per_mol": 35.5}
{"radical": "CCN(C)C(=O)C[N]C(C)=O", "anion": "CCN(C)C(=O)C[N-]C(C)=O", "electron_affinity_kcal_per_mol": 69.4}
{"radical": "[CH2]C(=O)NCC(=O)N(C)CC", "anion": "[CH2-]C(=O)NCC(=O)N(C)CC", "electron_affinity_kcal_per_mol": 41.3}
{"radical": "CCN(C)C(=O)[CH]OC(C)=O", "anion": "CCN(C)C(=O)[CH-]OC(C)=O", "electron_affinity_kcal_per_mol": 38.4}
{"radical": "[CH2]C(=O)OCC(=O)N(C)CC", "anion": "[CH2-]C(=O)OCC(=O)N(C)CC", "electron_affinity_kcal_per_mol": 50.4}
{"radical": "CCN(C)C(=O)[CH]S", "anion": "CCN(C)C(=O)[CH-]S", "electron_affinity_kcal_per_mol": 33.6}
{"radical": "CCN(C)C(=O)C[S]", "anion": "CCN(C)C(=O)C[S-]", "electron_affinity_kcal_per_mol": 56.5}
{"radical": "CCN(C)C(=O)[CH]SC", "anion": "CCN(C)C(=O)[CH-]SC", "electron_affinity_kcal_per_mol": 37.1}